Heats of reaction (calculated, isolated molecules, 298.15 K, ±3 kJ/mol):

reaction: type, ΔH (kJ/mol)
CSCCC(Cl)CC(C)(C)C -> CSCCC=CC(C)(C)C + hydrogen chloride (Cl): loss of hydrogen chloride, 60.4
CSCCC(Cl)CC(C)(C)C + methane (C) -> isobutane (CC(C)C) + CCC(Cl)CCSC: exchange of groups with methane, 10.8
CSCCC(Cl)CCN + chlorine (ClCl) -> NCCC(Cl)CCSCCl + hydrogen chloride (Cl): chlorination of a saturated carbon, -114.1
CSCCC(Cl)CCN -> CSCC=CCCN + hydrogen chloride (Cl): loss of hydrogen chloride, 61.5
CSCCC(S)CN(C)C + chlorine (ClCl) -> CSC(Cl)CC(S)CN(C)C + hydrogen chloride (Cl): chlorination of a saturated carbon, -129.7
CSCCC(S)CN(C)C + methane (C) -> CCCSC + CN(C)CCS: exchange of groups with methane, 19.9